## Computed bond lengths and angles of C=CC[C@H](/C=C\C(N)=O)OC=C (isolated molecules, atoms numbered as in the SMILES, hydrogens last)

bond: length (Å)
C1=C2: 1.332
C2-C3: 1.497
C3-C4: 1.527
C4-C5: 1.501
C5=C6: 1.337
C6-C7: 1.483
C7-N8: 1.362
C7=O9: 1.220
C4-O10: 1.429
O10-C11: 1.354
C11=C12: 1.334
C1-H13: 1.080
C1-H14: 1.082
C2-H15: 1.083
C3-H16: 1.088
C3-H17: 1.093
C4-H18: 1.090
C5-H19: 1.085
C6-H20: 1.083
N8-H21: 1.001
N8-H22: 1.003
C11-H23: 1.081
C12-H24: 1.078
C12-H25: 1.078

angle: value (degrees)
C1-C2-C3: 123.4
C2-C3-C4: 111.9
C3-C4-C5: 111.1
C3-C4-O10: 106.4
C5-C4-O10: 109.1
C4-C5-C6: 127.6
C5-C6-C7: 123.8
C6-C7-N8: 114.5
C6-C7-O9: 123.7
N8-C7-O9: 121.9
C4-O10-C11: 116.5
O10-C11-C12: 128.2